Calculated reaction enthalpies from bond strengths (isolated molecules, 298.15 K, bond dissociation enthalpies in kJ/mol, from a machine-learned potential, ±3 kJ/mol)

Nc1ccc(C2CN2C(=O)O)cc1 + CCl → CC1CN1C(=O)O + Nc1ccc(Cl)cc1: ΔH -0.5 kJ/mol
  broken: C-C in Nc1ccc(C2CN2C(=O)O)cc1 469.7, C-Cl in CCl 349.7
  formed: C-C in CC1CN1C(=O)O 411.4, C-Cl in Nc1ccc(Cl)cc1 408.5